# Calculated vibrations (gas phase, harmonic)

## C1C[C@@H]2CCS[C@@H]2CO1, C7H12OS

Vibrational wavenumbers, cm⁻¹: 106, 174, 211, 274, 318, 380, 406, 465, 534, 536, 624, 702, 785, 815, 854, 877, 926, 972, 984, 988, 1025, 1044, 1069, 1091, 1137, 1145, 1177, 1199, 1222, 1248, 1270, 1299, 1310, 1326, 1349, 1356, 1380, 1389, 1399, 1423, 1482, 1489, 1500, 1507, 1516, 2987, 3003, 3030, 3042, 3052, 3068, 3082, 3086, 3099, 3111, 3117, 3129
Zero-point energy: 115.9 kcal/mol
Entropy at 298.15 K (vibrations below 60 cm^-1 counted as 60): 365.0 J/(mol K)
Rotational constants (GHz): 2.575, 1.174, 0.928

## C/C(O)=C\CC#N, C5H7NO

Vibrational wavenumbers, cm⁻¹: 33, 97, 135, 277, 286, 354, 426, 430, 485, 497, 582, 796, 845, 931, 941, 1026, 1067, 1111, 1219, 1232, 1291, 1334, 1408, 1462, 1472, 1482, 1500, 1748, 2295, 3057, 3060, 3122, 3124, 3154, 3169, 3823
Zero-point energy: 70.4 kcal/mol
Entropy at 298.15 K (vibrations below 60 cm^-1 counted as 60): 365.0 J/(mol K)
Rotational constants (GHz): 6.073, 1.282, 1.192

## CS(=O)(=O)CC[C@@H](Cl)B(O)O, C4H10BClO4S

Vibrational wavenumbers, cm⁻¹: 38, 77, 84, 144, 149, 198, 208, 221, 228, 263, 323, 368, 381, 410, 491, 498, 549, 610, 659, 689, 708, 782, 794, 829, 861, 948, 969, 988, 1021, 1056, 1095, 1121, 1156, 1165, 1219, 1236, 1309, 1341, 1356, 1359, 1372, 1400, 1454, 1463, 1463, 1483, 1494, 3056, 3061, 3064, 3098, 3113, 3127, 3168, 3178, 3712, 3837
Zero-point energy: 100.7 kcal/mol
Entropy at 298.15 K (vibrations below 60 cm^-1 counted as 60): 459.8 J/(mol K)
Rotational constants (GHz): 1.432, 0.508, 0.427

## COC(N)(CCF)OC, C5H12FNO2

Vibrational wavenumbers, cm⁻¹: 52, 67, 104, 142, 174, 177, 212, 234, 281, 303, 345, 410, 467, 531, 577, 628, 757, 832, 877, 940, 970, 1009, 1087, 1113, 1134, 1181, 1186, 1190, 1202, 1225, 1234, 1273, 1316, 1329, 1409, 1427, 1464, 1467, 1479, 1492, 1509, 1518, 1522, 1532, 1655, 3027, 3044, 3057, 3077, 3099, 3112, 3123, 3142, 3144, 3154, 3544, 3636
Zero-point energy: 113.2 kcal/mol
Entropy at 298.15 K (vibrations below 60 cm^-1 counted as 60): 427.3 J/(mol K)
Rotational constants (GHz): 2.341, 1.147, 1.011

## CSc1cscc1Br, C5H5BrS2

Vibrational wavenumbers, cm⁻¹: 73, 118, 144, 171, 180, 274, 302, 383, 453, 478, 645, 670, 723, 727, 812, 869, 875, 954, 978, 998, 1139, 1178, 1348, 1354, 1434, 1474, 1491, 1520, 3051, 3149, 3150, 3254, 3263
Zero-point energy: 53.8 kcal/mol
Entropy at 298.15 K (vibrations below 60 cm^-1 counted as 60): 398.2 J/(mol K)
Rotational constants (GHz): 1.175, 0.872, 0.534